**Isomers (calculated, isolated molecules, 298.15 K)**

**C18H28N4O2 (±0.3 kcal/mol)**

isomer	ΔH relative to the lowest isomer listed (kcal/mol)
c1cnc(C[C@@H]2CC[C@@]34OCOCC[C@H]3CCNCC[C@H]4C2)nn1	0.0
c1cnc(C[C@@H]2CC[C@@]34OCOCC[C@@H]3CCNCC[C@@H]4C2)nn1	0.1
c1cnc(C[C@@H]2CC[C@]34OCOCC[C@@H]3CCNCC[C@H]4C2)nn1	1.8
c1cnc(C[C@@H]2CC[C@]34OCOCC[C@H]3CCNCC[C@@H]4C2)nn1	4.9

**C11H23NSi (±0.2 kcal/mol)**

isomer	ΔH relative to the lowest isomer listed (kcal/mol)
CN(C)[C@@H]1CCC=C[C@H]1[Si](C)(C)C	0.0
CN(C)[C@@H]1CCC=C[C@@H]1[Si](C)(C)C	1.2

**C8H7F3O2S2 (±0.7 kcal/mol)**

isomer	ΔH relative to the lowest isomer listed (kcal/mol)
O=C(Cc1cccs1)SCOC(F)(F)F	0.0
O=S(=O)(CC(F)(F)F)c1ccc(S)cc1	3.1

**C7H12N2O2 (±0.2 kcal/mol)**

isomer	ΔH relative to the lowest isomer listed (kcal/mol)
C=C[C@@H](N/C=C\N)C(=O)OC	0.0
C=C[C@@H](N/C=C/N)C(=O)OC	2.6

**C11H11F3N2O (±0.3 kcal/mol)**

isomer	ΔH relative to the lowest isomer listed (kcal/mol)
FC(F)(F)[C@@H]1COC[C@H]1/N=C/c1ccccn1	0.0
FC(F)(F)[C@@H]1COC[C@@H]1/N=C/c1ccccn1	2.4
FC(F)(F)[C@@H]1COC[C@H]1/N=C\c1ccccn1	5.1
FC(F)(F)[C@@H]1COC[C@@H]1/N=C\c1ccccn1	7.7

**C16H18 (±0.3 kcal/mol)**

isomer	ΔH relative to the lowest isomer listed (kcal/mol)
C[C@@H]1CC[C@H]1Cc1ccc2ccccc2c1	0.0
C[C@@H]1CC[C@@H]1Cc1ccc2ccccc2c1	2.0

**C4H2N2O4S (±0.5 kcal/mol)**

isomer	ΔH relative to the lowest isomer listed (kcal/mol)
O=COc1nc(C(=O)O)ns1	0.0
O=C(O)c1nc([N+](=O)[O-])cs1	61.7
O=C(O)c1csc([N+](=O)[O-])n1	63.8
O=C(O)c1cnsc1[N+](=O)[O-]	70.6
O=[N+]([O-])c1ccc([N+](=O)[O-])s1	141.7
O=[N+]([O-])c1cscc1[N+](=O)[O-]	144.6

**C3H8O5S (±0.4 kcal/mol)**

isomer	ΔH relative to the lowest isomer listed (kcal/mol)
C[C@@H](O)COS(=O)(=O)O	0.0
O=S(=O)(O)OCCCO	4.2
CS(=O)(=O)C(O)(O)CO	9.9
COCCOS(=O)(=O)O	13.8
COS(=O)(=O)OCCO	17.2
COCOS(=O)(=O)OC	24.4